Enthalpies of isomers (calculated, gas phase, 298.15 K)

C13H19N5O3S (±0.9 kcal/mol):

| isomer | relative enthalpy (kcal/mol) |
| --- | --- |
| NS(=O)(=O)[C@]12CCCC[C@H]1[C@H](NC(=O)c1ncncn1)CC2 | 0.0 |
| O=CN1CS[C@H](C(=O)Nc2ccn[nH]2)[C@@H]1O[C@H]1CCCNC1 | 24.2 |
| NS(=O)(=O)[C@H]1C[C@@H](/C=N/c2nncnc2O)C[C@H]2CCC[C@@H]21 | 34.9 |

C6H12BNO4 (±0.2 kcal/mol):

| isomer | relative enthalpy (kcal/mol) |
| --- | --- |
| CC(=O)O/C=C/N(C)CB(O)O | 0.0 |
| CC(=O)O/C=C\N(C)CB(O)O | 0.5 |

C11H21N3O (±0.2 kcal/mol):

| isomer | relative enthalpy (kcal/mol) |
| --- | --- |
| NC(=O)[C@H]1CNCC[C@H]2NCCCC[C@@H]21 | 0.0 |
| NC(=O)[C@H]1CNCC[C@@H]2NCCCC[C@H]21 | 2.2 |
| NC(=O)[C@H]1CNCC[C@@H]2NCCCC[C@@H]21 | 2.3 |
| NC(=O)[C@H]1CNCC[C@H]2NCCCC[C@H]21 | 3.2 |

C9H10N2O4S2 (±0.7 kcal/mol):

| isomer | relative enthalpy (kcal/mol) |
| --- | --- |
| CS(=O)(=O)c1c[nH]c2cccc(S(N)(=O)=O)c12 | 0.0 |
| CS(=O)(=O)c1ccc2nc(S(C)(=O)=O)[nH]c2c1 | 7.7 |
| CS(=O)(=O)CNS(=O)(=O)c1cccc(C#N)c1 | 19.5 |
| CS(=O)(=O)c1cccc(S(=O)(=O)NCC#N)c1 | 22.6 |

C16H26O (±0.3 kcal/mol):

| isomer | relative enthalpy (kcal/mol) |
| --- | --- |
| O[C@H](C1CCCC1)[C@]12CC[C@@H]1C[C@H]1CCC[C@H]12 | 0.0 |
| O[C@H](C1CCCC1)[C@]12CC[C@@H]1C[C@H]1CCC[C@@H]12 | 13.2 |
| O[C@H](C1CCCC1)[C@]12CC[C@@H]1C[C@@H]1CCC[C@H]12 | 22.5 |

C9H14O2 (±0.2 kcal/mol):

| isomer | relative enthalpy (kcal/mol) |
| --- | --- |
| O=C1[C@H](CO)CC[C@H]1C1CC1 | 0.0 |
| O=C1[C@H](CO)CC[C@@H]1C1CC1 | 0.7 |

C7H12O4 (±0.2 kcal/mol):

| isomer | relative enthalpy (kcal/mol) |
| --- | --- |
| O=C(O)[C@H]1CCC[C@@H](CO)O1 | 0.0 |
| O=C(O)[C@H]1CCC[C@H](CO)O1 | 0.8 |

C12H12N2 (±0.6 kcal/mol):

| isomer | relative enthalpy (kcal/mol) |
| --- | --- |
| CCc1ccnc(-c2ccccc2)n1 | 0.0 |
| CCc1nccc(-c2ccccc2)n1 | 1.0 |